Reaction thermochemistry (computed, gas phase, 298.15 K, ±0.6 kcal/mol):

reaction,reaction enthalpy (kcal/mol),Gibbs energy of reaction (kcal/mol),log10 K
CN(CCl)C(=O)CS + hydrogen chloride (Cl) → CN(C)C(=O)CS + chlorine (ClCl),31.1,30.3,-22.2